Conformers (computed, gas phase, atoms numbered as in the SMILES, hydrogens last, from a machine-learned potential, ±0.4 kJ/mol)

C(=N\c1ccccc1)/n1cnnn1

conformer	shape	ΔE (kJ/mol)
1	C1-N2-C3-C4 -140°; N2-C1-N9-C10 2°	0.0
2	C1-N2-C3-C4 138°; N2-C1-N9-C10 176°	20.7

C=C[C@@H](N/C=C/P(C)C)N(C)C

conformer	shape	ΔE (kJ/mol)
1	C1-C2-C3-N4 109°; C2-C3-N4-C5 -74°; C3-N4-C5-C6 152°; C5-C6-P7-C8 -128°; C2-C3-N10-C11 52°	0.0
2	C1-C2-C3-N4 -147°; C2-C3-N4-C5 -156°; C3-N4-C5-C6 -158°; C5-C6-P7-C8 -132°; C2-C3-N10-C11 -75°	0.5
3	C1-C2-C3-N4 112°; C2-C3-N4-C5 63°; C3-N4-C5-C6 -154°; C5-C6-P7-C8 128°; C2-C3-N10-C11 54°	2.9
4	C1-C2-C3-N4 -98°; C2-C3-N4-C5 -131°; C3-N4-C5-C6 -11°; C5-C6-P7-C8 131°; C2-C3-N10-C11 70°	4.9
5	C1-C2-C3-N4 15°; C2-C3-N4-C5 -152°; C3-N4-C5-C6 -161°; C5-C6-P7-C8 46°; C2-C3-N10-C11 -67°	10.4

C=C[C@@H](N/C=C\P(C)C)N(C)C

conformer	shape	ΔE (kJ/mol)
1	C1-C2-C3-N4 -147°; C2-C3-N4-C5 -156°; C3-N4-C5-C6 -154°; C5-C6-P7-C8 135°; C2-C3-N10-C11 -74°	0.0
2	C1-C2-C3-N4 133°; C2-C3-N4-C5 -171°; C3-N4-C5-C6 154°; C5-C6-P7-C8 122°; C2-C3-N10-C11 -54°	0.6
3	C1-C2-C3-N4 -149°; C2-C3-N4-C5 50°; C3-N4-C5-C6 156°; C5-C6-P7-C8 -135°; C2-C3-N10-C11 163°	2.4
4	C1-C2-C3-N4 114°; C2-C3-N4-C5 -138°; C3-N4-C5-C6 -161°; C5-C6-P7-C8 -124°; C2-C3-N10-C11 57°	4.0

CCOc1ncnnc1NC(=O)C1CCCCC1

conformer	shape	ΔE (kJ/mol)
1	C1-C2-O3-C4 82°; C2-O3-C4-N5 1°; N8-C9-N10-C11 9°; C9-N10-C11-O12 177°; N10-C11-C13-C14 157°; C11 on C13 equatorial	0.0
2	C1-C2-O3-C4 175°; C2-O3-C4-N5 6°; N8-C9-N10-C11 -125°; C9-N10-C11-O12 -8°; N10-C11-C13-C14 145°; C11 on C13 equatorial	6.5
3	C1-C2-O3-C4 176°; C2-O3-C4-N5 6°; N8-C9-N10-C11 -126°; C9-N10-C11-O12 -7°; N10-C11-C13-C14 53°; C11 on C13 equatorial	10.1
4	C1-C2-O3-C4 180°; C2-O3-C4-N5 0°; N8-C9-N10-C11 1°; C9-N10-C11-O12 -180°; N10-C11-C13-C14 65°; C11 on C13 equatorial	16.8
5	C1-C2-O3-C4 179°; C2-O3-C4-N5 0°; N8-C9-N10-C11 -26°; C9-N10-C11-O12 6°; N10-C11-C13-C14 88°; C11 on C13 equatorial	17.4

O/N=C/[C@@H](C#Cc1c[nH]nn1)[C@@]1(Cl)CN1

conformer	shape	ΔE (kJ/mol)
1	H16-O1-N2-C3 -180°; N2-C3-C4-C5 116°; C3-C4-C12-Cl13 70°	0.0
2	H16-O1-N2-C3 -179°; N2-C3-C4-C5 118°; C3-C4-C12-Cl13 69°	0.5
3	H16-O1-N2-C3 178°; N2-C3-C4-C5 130°; C3-C4-C12-Cl13 -63°	1.2
4	H16-O1-N2-C3 180°; N2-C3-C4-C5 127°; C3-C4-C12-Cl13 -63°	1.8
5	H16-O1-N2-C3 179°; N2-C3-C4-C5 -7°; C3-C4-C12-Cl13 63°	3.0

O/N=C/[C@@H](C#Cc1c[nH]nn1)[C@]1(Cl)CN1

conformer	shape	ΔE (kJ/mol)
1	H16-O1-N2-C3 -178°; N2-C3-C4-C5 114°; C3-C4-C12-Cl13 64°	0.0
2	H16-O1-N2-C3 178°; N2-C3-C4-C5 126°; C3-C4-C12-Cl13 178°	2.0
3	H16-O1-N2-C3 -180°; N2-C3-C4-C5 122°; C3-C4-C12-Cl13 -60°	2.6
4	H16-O1-N2-C3 179°; N2-C3-C4-C5 122°; C3-C4-C12-Cl13 -60°	3.3